Conformers, calculated (isolated molecules, atoms numbered as in the SMILES, hydrogens last, from a machine-learned potential, ±0.004 eV):

COC(=O)c1ccc2c(N(C)C)c[nH]c2c1:

conformer: shape, relative energy (eV)
1: C1-O2-C3-O4 0°; O2-C3-C5-C6 -2°; C8-C9-N10-C11 -169°, 0.000
2: C1-O2-C3-O4 0°; O2-C3-C5-C6 -179°; C8-C9-N10-C11 169°, 0.008
3: C1-O2-C3-O4 0°; O2-C3-C5-C6 0°; C8-C9-N10-C11 63°, 0.085
4: C1-O2-C3-O4 0°; O2-C3-C5-C6 -180°; C8-C9-N10-C11 65°, 0.093

COC(=O)c1ccc2c(NC(C)=O)c[nH]c2c1:

1: C1-O2-C3-O4 0°; O2-C3-C5-C6 -1°; C8-C9-N10-C11 179°; C9-N10-C11-C12 -180°, 0.000
2: C1-O2-C3-O4 -1°; O2-C3-C5-C6 180°; C8-C9-N10-C11 179°; C9-N10-C11-C12 -178°, 0.006
3: C1-O2-C3-O4 0°; O2-C3-C5-C6 -180°; C8-C9-N10-C11 73°; C9-N10-C11-C12 9°, 0.113
4: C1-O2-C3-O4 1°; O2-C3-C5-C6 -1°; C8-C9-N10-C11 54°; C9-N10-C11-C12 -179°, 0.141
5: C1-O2-C3-O4 0°; O2-C3-C5-C6 -1°; C8-C9-N10-C11 -179°; C9-N10-C11-C12 -1°, 0.197